Bond dissociation enthalpies (calculated, gas phase, 298.15 K, ±2 kJ/mol):

**CCc1cc(Br)no1**

bond: radicals formed | bond dissociation enthalpy (kJ/mol)
C-C: methyl radical, [CH3] + [CH2]c1cc(Br)no1 | 327
C-C: ethyl radical, [CH2]C + Brc1c[c]on1 | 468
C-Br: CCc1c[c]no1 + bromine atom, [Br] | 347
C-H: [CH2]Cc1cc(Br)no1 + hydrogen atom, [H] | 429
C-H: C[CH]c1cc(Br)no1 + hydrogen atom, [H] | 364
C-H: CCc1[c]c(Br)no1 + hydrogen atom, [H] | 512

**CCc1cc(C(C)=O)on1**

C-C: methyl radical, [CH3] + [CH2]c1cc(C(C)=O)on1 | 341
C-C: ethyl radical, [CH2]C + CC(=O)c1c[c]no1 | 458
C-C: CCc1c[c]on1 + acetyl radical, C[C]=O | 431
C-C: CCc1cc([C]=O)on1 + methyl radical, [CH3] | 371
C-H: [CH2]Cc1cc(C(C)=O)on1 + hydrogen atom, [H] | 427
C-H: C[CH]c1cc(C(C)=O)on1 + hydrogen atom, [H] | 377
C-H: CCc1[c]c(C(C)=O)on1 + hydrogen atom, [H] | 510
C-H: [CH2]C(=O)c1cc(CC)no1 + hydrogen atom, [H] | 401

**CCc1cc(C(N)=O)on1**

C-C: methyl radical, [CH3] + [CH2]c1cc(C(N)=O)on1 | 341
C-C: ethyl radical, [CH2]C + NC(=O)c1c[c]no1 | 458
C-C: CCc1c[c]on1 + N[C]=O | 448
C-N: CCc1cc([C]=O)on1 + amino radical, [NH2] | 431
C-H: [CH2]Cc1cc(C(N)=O)on1 + hydrogen atom, [H] | 427
C-H: C[CH]c1cc(C(N)=O)on1 + hydrogen atom, [H] | 379
C-H: CCc1[c]c(C(N)=O)on1 + hydrogen atom, [H] | 511
N-H: CCc1cc(C([NH])=O)on1 + hydrogen atom, [H] | 482

**CCc1cc(CC)on1**

C-C: methyl radical, [CH3] + [CH2]c1cc(CC)on1 | 339
C-C: ethyl radical, [CH2]C + CCc1c[c]no1 | 453
C-C: CCc1c[c]on1 + ethyl radical, [CH2]C | 464
C-C: [CH2]c1cc(CC)no1 + methyl radical, [CH3] | 326
C-H: [CH2]Cc1cc(CC)on1 + hydrogen atom, [H] | 426
C-H: C[CH]c1cc(CC)on1 + hydrogen atom, [H] | 377
C-H: CCc1[c]c(CC)on1 + hydrogen atom, [H] | 505
C-H: C[CH]c1cc(CC)no1 + hydrogen atom, [H] | 364
C-H: [CH2]Cc1cc(CC)no1 + hydrogen atom, [H] | 429

**CCc1cc(CN)no1**

C-C: methyl radical, [CH3] + [CH2]c1cc(CN)no1 | 325
C-C: ethyl radical, [CH2]C + NCc1c[c]on1 | 464
C-C: CCc1c[c]no1 + [CH2]N | 422
C-N: [CH2]c1cc(CC)on1 + amino radical, [NH2] | 318
C-H: [CH2]Cc1cc(CN)no1 + hydrogen atom, [H] | 428
C-H: C[CH]c1cc(CN)no1 + hydrogen atom, [H] | 363
C-H: CCc1[c]c(CN)no1 + hydrogen atom, [H] | 506
C-H: CCc1cc([CH]N)no1 + hydrogen atom, [H] | 349
N-H: CCc1cc(C[NH])no1 + hydrogen atom, [H] | 421

**CCc1cc(Cc2ccccc2)no1**

C-C: methyl radical, [CH3] + [CH2]c1cc(Cc2ccccc2)no1 | 326
C-C: ethyl radical, [CH2]C + [c]1cc(Cc2ccccc2)no1 | 465
C-C: CCc1c[c]no1 + benzyl radical, [CH2]c1ccccc1 | 405
C-C: [CH2]c1cc(CC)on1 + phenyl radical, [c]1ccccc1 | 394
C-H: [CH2]Cc1cc(Cc2ccccc2)no1 + hydrogen atom, [H] | 428
C-H: C[CH]c1cc(Cc2ccccc2)no1 + hydrogen atom, [H] | 366
C-H: CCc1[c]c(Cc2ccccc2)no1 + hydrogen atom, [H] | 507
C-H: CCc1cc([CH]c2ccccc2)no1 + hydrogen atom, [H] | 348
C-H: CCc1cc(Cc2[c]cccc2)no1 + hydrogen atom, [H] | 472
C-H: CCc1cc(Cc2c[c]ccc2)no1 + hydrogen atom, [H] | 471
C-H: CCc1cc(Cc2cc[c]cc2)no1 + hydrogen atom, [H] | 472